Computed conformers of CC(=O)[C@@]12CCC[C@@]1(N(C)C)[C@H]1C[C@H]([N+](=O)[O-])C[C@@H]1[C@@H]2NN (isolated molecules, atoms numbered as in the SMILES, hydrogens last, from a machine-learned potential, ±0.1 kcal/mol)

| conformer | shape | ΔE (kcal/mol) |
| --- | --- | --- |
| 1 | C1-C2-C4-C5 77°; C7-C8-N9-C10 67°; C13-C14-N15-O16 148°; C19-C20-N21-N22 177°; C20-N21-N22-H47 26°; hydrogen bond N21-H···N9 2.08 Å | 0.00 |
| 2 | C1-C2-C4-C5 77°; C7-C8-N9-C10 -54°; C13-C14-N15-O16 144°; C19-C20-N21-N22 171°; C20-N21-N22-H47 -149°; hydrogen bond N21-H···N9 2.10 Å | 0.07 |
| 3 | C1-C2-C4-C5 56°; C7-C8-N9-C10 81°; C13-C14-N15-O16 -42°; C19-C20-N21-N22 78°; C20-N21-N22-H47 85° | 2.44 |
| 4 | C1-C2-C4-C5 56°; C7-C8-N9-C10 -155°; C13-C14-N15-O16 -40°; C19-C20-N21-N22 87°; C20-N21-N22-H47 -67° | 4.75 |